Conformers (calculated, isolated molecules, atoms numbered as in the SMILES, hydrogens last, from a machine-learned potential, ±0.1 kcal/mol):

C[C@]1(O)CCO[C@@H](Br)N1

conformer	shape	relative energy (kcal/mol)
1	C1-C2-O3-H13 157°; C1 on C2 equatorial; O3 on C2 axial; Br8 on C7 axial	0.00
2	C1-C2-O3-H13 92°	6.07

C[C@]1(O)O[C@H]2CCNC[C@H]2[C@H]1CCO

conformer	shape	relative energy (kcal/mol)
1	C1-C2-O3-H18 -178°; C10-C11-C12-C13 84°; C11-C12-C13-O14 78°; C12-C13-O14-H33 -73°; hydrogen bond O3-H···N8 1.78 Å; hydrogen bond O14-H···O3 1.86 Å	0.00
2	C1-C2-O3-H18 -179°; C10-C11-C12-C13 -66°; C11-C12-C13-O14 177°; C12-C13-O14-H33 56°; hydrogen bond O3-H···N8 1.84 Å	0.50
3	C1-C2-O3-H18 -65°; C10-C11-C12-C13 -176°; C11-C12-C13-O14 -80°; C12-C13-O14-H33 15°; O4 on C5 axial; C11 on C10 equatorial; hydrogen bond O14-H···O3 1.92 Å	1.02
4	C1-C2-O3-H18 -177°; C10-C11-C12-C13 -174°; C11-C12-C13-O14 169°; C12-C13-O14-H33 171°; hydrogen bond O3-H···N8 1.87 Å	1.14
5	C1-C2-O3-H18 -63°; C10-C11-C12-C13 -64°; C11-C12-C13-O14 -58°; C12-C13-O14-H33 -67°; O4 on C5 axial; C11 on C10 equatorial	1.75

C[C@]1(O)O[C@H]2CCNC[C@H]2[C@@H]1CCO

conformer	shape	relative energy (kcal/mol)
1	C1-C2-O3-H18 -168°; C10-C11-C12-C13 173°; C11-C12-C13-O14 -175°; C12-C13-O14-H33 -68°; O4 on C5 equatorial; C11 on C10 axial	0.00
2	C1-C2-O3-H18 -57°; C10-C11-C12-C13 -47°; C11-C12-C13-O14 -68°; C12-C13-O14-H33 60°; hydrogen bond O14-H···O4 1.98 Å	0.19
3	C1-C2-O3-H18 -64°; C10-C11-C12-C13 73°; C11-C12-C13-O14 60°; C12-C13-O14-H33 63°; O4 on C5 axial; C11 on C10 equatorial	0.49
4	C1-C2-O3-H18 -64°; C10-C11-C12-C13 73°; C11-C12-C13-O14 -179°; C12-C13-O14-H33 -62°; O4 on C5 axial; C11 on C10 equatorial	0.63
5	C1-C2-O3-H18 -66°; C10-C11-C12-C13 76°; C11-C12-C13-O14 -70°; C12-C13-O14-H33 -69°; O4 on C5 axial; C11 on C10 equatorial	0.98

C[C@]1(O)O[C@H]2CCNC[C@@H]2[C@@H]1CCO

conformer	shape	relative energy (kcal/mol)
1	C1-C2-O3-H18 -68°; C10-C11-C12-C13 81°; C11-C12-C13-O14 63°; C12-C13-O14-H33 -178°; O4 on C5 equatorial; C11 on C10 equatorial	0.00
2	C1-C2-O3-H18 -69°; C10-C11-C12-C13 84°; C11-C12-C13-O14 177°; C12-C13-O14-H33 66°; O4 on C5 equatorial; C11 on C10 equatorial	0.35
3	C1-C2-O3-H18 -60°; C10-C11-C12-C13 -49°; C11-C12-C13-O14 -65°; C12-C13-O14-H33 59°; O4 on C5 equatorial; C11 on C10 equatorial; hydrogen bond O14-H···O4 2.00 Å	0.44
4	C1-C2-O3-H18 -69°; C10-C11-C12-C13 160°; C11-C12-C13-O14 -178°; C12-C13-O14-H33 -179°; O4 on C5 equatorial; C11 on C10 equatorial	0.47
5	C1-C2-O3-H18 -68°; C10-C11-C12-C13 160°; C11-C12-C13-O14 -179°; C12-C13-O14-H33 61°; O4 on C5 equatorial; C11 on C10 equatorial	0.57

C[C@]1(OC(=O)[C@H]2CN[C@@H]3CCCS[C@H]32)S[C@H]1[N+](=O)[O-]

conformer	shape	relative energy (kcal/mol)
1	C1-C2-O3-C4 -75°; C2-O3-C4-O5 0°; O3-C4-C6-C7 -40°; S15-C16-N17-O18 -15°; N8 on C9 equatorial; C6 on C14 equatorial	0.00
2	C1-C2-O3-C4 -75°; C2-O3-C4-O5 0°; O3-C4-C6-C7 -47°; S15-C16-N17-O18 164°; N8 on C9 equatorial; C6 on C14 equatorial	0.03
3	C1-C2-O3-C4 79°; C2-O3-C4-O5 2°; O3-C4-C6-C7 -47°; S15-C16-N17-O18 -146°; N8 on C9 equatorial; C6 on C14 equatorial	0.10
4	C1-C2-O3-C4 79°; C2-O3-C4-O5 2°; O3-C4-C6-C7 -46°; S15-C16-N17-O18 34°; N8 on C9 equatorial; C6 on C14 equatorial	0.27

C[C@]1(OC(=O)[C@H]2CN[C@@H]3CCCS[C@@H]32)S[C@H]1[N+](=O)[O-]

conformer	shape	relative energy (kcal/mol)
1	C1-C2-O3-C4 -79°; C2-O3-C4-O5 7°; O3-C4-C6-C7 -61°; S15-C16-N17-O18 0°; N8 on C9 axial; C6 on C14 equatorial	0.00
2	C1-C2-O3-C4 -80°; C2-O3-C4-O5 6°; O3-C4-C6-C7 76°; S15-C16-N17-O18 4°; N8 on C9 axial; C6 on C14 equatorial	0.22
3	C1-C2-O3-C4 -79°; C2-O3-C4-O5 7°; O3-C4-C6-C7 -60°; S15-C16-N17-O18 176°	2.39
4	C1-C2-O3-C4 -75°; C2-O3-C4-O5 -1°; O3-C4-C6-C7 135°; S15-C16-N17-O18 -179°; N8 on C9 equatorial; C6 on C14 axial	2.50
5	C1-C2-O3-C4 80°; C2-O3-C4-O5 1°; O3-C4-C6-C7 -66°; S15-C16-N17-O18 34°; N8 on C9 equatorial; C6 on C14 axial	3.49